## Computed electron affinities of radicals (isolated molecules, 298.15 K, ±2 kJ/mol)

radical	anion	electron affinity (kJ/mol)
O=[N+]([O-])c1cccc([N]CO)c1	O=[N+]([O-])c1cccc([N-]CO)c1	243.8
[O]CNc1cccc([N+](=O)[O-])c1	O=[N+]([O-])c1cccc(NC[O-])c1	274.3